**Computed reaction energies (gas phase, 298.15 K, ±0.4 to 1.2 kcal/mol)**

{"reaction": "CC1CC(=O)N(C=O)C1 + ClCl = CC1CN(C=O)C(=O)C1Cl + Cl", "reaction_enthalpy_kcal_per_mol": -26.2, "delta_g_kcal_per_mol": -25.6}
{"reaction": "CC1CC(=O)N(C=O)C1 + OO = CC1CC(=O)N(C(=O)O)C1 + O", "reaction_enthalpy_kcal_per_mol": -85.3, "delta_g_kcal_per_mol": -83.4}
{"reaction": "O=S(=O)(NC1Cc2nc(O)ccc2CN1)c1ccccc1 + ClCl = O=S(=O)(NC1Cc2nc(O)cc(Cl)c2CN1)c1ccccc1 + Cl", "reaction_enthalpy_kcal_per_mol": -29.2, "delta_g_kcal_per_mol": -28.6}
{"reaction": "O=S(=O)(NC1Cc2nc(O)ccc2CN1)c1ccccc1 + ClCl = O=S(=O)(NC1(Cl)Cc2nc(O)ccc2CN1)c1ccccc1 + Cl", "reaction_enthalpy_kcal_per_mol": -31.7, "delta_g_kcal_per_mol": -30.9}
{"reaction": "C[SiH2]CF + ClCl = C[SiH2]C(F)Cl + Cl", "reaction_enthalpy_kcal_per_mol": -30.5, "delta_g_kcal_per_mol": -29.9}
{"reaction": "C[SiH2]CF + ClCl = FC[SiH2]CCl + Cl", "reaction_enthalpy_kcal_per_mol": -24.1, "delta_g_kcal_per_mol": -23.6}
{"reaction": "O=C(F)C[SiH3] + ClCl = O=C(F)C([SiH3])Cl + Cl", "reaction_enthalpy_kcal_per_mol": -20.9, "delta_g_kcal_per_mol": -20.3}
{"reaction": "O=C(F)C[SiH3] + C = CC[SiH3] + O=CF", "reaction_enthalpy_kcal_per_mol": 12.2, "delta_g_kcal_per_mol": 10.6}
{"reaction": "C=CC(CC(C)=O)OCC=CCC(=O)O + Br = C=CC(CC(C)=O)OCC(Br)CCC(=O)O", "reaction_enthalpy_kcal_per_mol": -21.8, "delta_g_kcal_per_mol": -10.0}
{"reaction": "C=CC(CC(C)=O)OCC=CCC(=O)O + [H][H] = CCC(CC(C)=O)OCC=CCC(=O)O", "reaction_enthalpy_kcal_per_mol": -30.7, "delta_g_kcal_per_mol": -22.3}
{"reaction": "NC(=O)C(CNc1ccc(CCO)cc1)S(=O)(=O)c1nnsn1 = NC(=O)C(CNc1ccc(CC=O)cc1)S(=O)(=O)c1nnsn1 + [H][H]", "reaction_enthalpy_kcal_per_mol": 18.7, "delta_g_kcal_per_mol": 8.8}
{"reaction": "NC(=O)C(CNc1ccc(CCO)cc1)S(=O)(=O)c1nnsn1 + C = CCc1ccc(NCC(C(N)=O)S(=O)(=O)c2nnsn2)cc1 + CO", "reaction_enthalpy_kcal_per_mol": 6.3, "delta_g_kcal_per_mol": 3.7}
{"reaction": "CSCOS(=O)(=O)c1ccccc1 + O[N+](=O)[O-] = CSCOS(=O)(=O)c1cccc([N+](=O)[O-])c1 + O", "reaction_enthalpy_kcal_per_mol": -28.8, "delta_g_kcal_per_mol": -27.0}
{"reaction": "CSCOS(=O)(=O)c1ccccc1 + OO = CS(=O)COS(=O)(=O)c1ccccc1 + O", "reaction_enthalpy_kcal_per_mol": -48.8, "delta_g_kcal_per_mol": -47.0}
{"reaction": "N#CCCC(=O)Cc1ccc(F)cc1 + NO = N#CCCC(Cc1ccc(F)cc1)=NO + O", "reaction_enthalpy_kcal_per_mol": -11.6, "delta_g_kcal_per_mol": -9.4}
{"reaction": "N#CCCC(=O)Cc1ccc(F)cc1 + ClCl = N#CC(Cl)CC(=O)Cc1ccc(F)cc1 + Cl", "reaction_enthalpy_kcal_per_mol": -23.3, "delta_g_kcal_per_mol": -22.0}
{"reaction": "CC(=O)CCNC(=O)CN + C = CC(=O)CCNC(C)=O + CN", "reaction_enthalpy_kcal_per_mol": 5.5, "delta_g_kcal_per_mol": 2.8}
{"reaction": "CC(=O)CCNC(=O)CN + O = CC(=O)CCN + NCC(=O)O", "reaction_enthalpy_kcal_per_mol": 8.2, "delta_g_kcal_per_mol": 6.3}
{"reaction": "CSN1CCC([N+](=O)[O-])C1 + 3 [H][H] = CSN1CCC(N)C1 + 2 O", "reaction_enthalpy_kcal_per_mol": -103.3, "delta_g_kcal_per_mol": -100.3}
{"reaction": "CSN1CCC([N+](=O)[O-])C1 + ClCl = CSN1CCC([N+](=O)[O-])C1Cl + Cl", "reaction_enthalpy_kcal_per_mol": -32.8, "delta_g_kcal_per_mol": -32.7}
{"reaction": "Nc1cncc(O)c1 + ClCl = Nc1cncc(O)c1Cl + Cl", "reaction_enthalpy_kcal_per_mol": -30.5, "delta_g_kcal_per_mol": -29.8}
{"reaction": "Nc1cncc(O)c1 + O[N+](=O)[O-] = Nc1cc(O)cnc1[N+](=O)[O-] + O", "reaction_enthalpy_kcal_per_mol": -31.6, "delta_g_kcal_per_mol": -30.1}
{"reaction": "CN(C)CNC(=O)CS + C = CCS + CN(C)CNC=O", "reaction_enthalpy_kcal_per_mol": 9.5, "delta_g_kcal_per_mol": 6.9}
{"reaction": "CN(C)CNC(=O)CS + C = CC(=O)NCN(C)C + CS", "reaction_enthalpy_kcal_per_mol": 3.8, "delta_g_kcal_per_mol": 0.8}